**Calculated conformers (gas phase, atoms numbered as in the SMILES, hydrogens last, ±0.1 kcal/mol)**

**COC/C=C/[C@H](S)C=O**

| conformer | shape | relative energy (kcal/mol) |
| --- | --- | --- |
| 1 | C1-O2-C3-C4 70°; O2-C3-C4-C5 -122°; C4-C5-C6-S7 -112°; C5-C6-S7-H18 -63°; C5-C6-C8-O9 14° | 0.00 |
| 2 | C1-O2-C3-C4 179°; O2-C3-C4-C5 -1°; C4-C5-C6-S7 12°; C5-C6-S7-H18 178°; C5-C6-C8-O9 -123° | 0.02 |
| 3 | C1-O2-C3-C4 69°; O2-C3-C4-C5 -125°; C4-C5-C6-S7 -120°; C5-C6-S7-H18 -175°; C5-C6-C8-O9 -135° | 0.16 |
| 4 | C1-O2-C3-C4 72°; O2-C3-C4-C5 -120°; C4-C5-C6-S7 -8°; C5-C6-S7-H18 -62°; C5-C6-C8-O9 12° | 0.38 |
| 5 | C1-O2-C3-C4 -178°; O2-C3-C4-C5 -127°; C4-C5-C6-S7 -113°; C5-C6-S7-H18 -64°; C5-C6-C8-O9 14° | 0.39 |

**O=C1OC[C@H](S)[C@@H]1[N+](=O)[O-]**

| conformer | shape | relative energy (kcal/mol) |
| --- | --- | --- |
| 1 | C4-C5-S6-H14 -57°; C5-C7-N8-O9 123° | 0.00 |
| 2 | C4-C5-S6-H14 162°; C5-C7-N8-O9 -67° | 1.39 |
| 3 | C4-C5-S6-H14 64°; C5-C7-N8-O9 -76° | 2.63 |
| 4 | C4-C5-S6-H14 -62°; C5-C7-N8-O9 -86° | 3.58 |
| 5 | C4-C5-S6-H14 -178°; C5-C7-N8-O9 -103° | 4.28 |

**CC(=O)NCNC(=O)Cc1cccs1**

| conformer | shape | relative energy (kcal/mol) |
| --- | --- | --- |
| 1 | C1-C2-N4-C5 -166°; C2-N4-C5-N6 62°; N4-C5-N6-C7 66°; C5-N6-C7-O8 20°; N6-C7-C9-C10 86° | 0.00 |
| 2 | C1-C2-N4-C5 171°; C2-N4-C5-N6 -67°; N4-C5-N6-C7 -69°; C5-N6-C7-O8 -12°; N6-C7-C9-C10 -42° | 0.02 |
| 3 | C1-C2-N4-C5 -165°; C2-N4-C5-N6 64°; N4-C5-N6-C7 66°; C5-N6-C7-O8 18°; N6-C7-C9-C10 87° | 0.40 |
| 4 | C1-C2-N4-C5 169°; C2-N4-C5-N6 -64°; N4-C5-N6-C7 -66°; C5-N6-C7-O8 -17°; N6-C7-C9-C10 -76° | 0.40 |

**CNc1nc2c(n1B(O)O)SC[C@H]2S(=O)(=O)N[C@@]1(OC)CC[C@@H]1Cl**

| conformer | shape | relative energy (kcal/mol) |
| --- | --- | --- |
| 1 | C1-N2-C3-N4 -13°; C6-N7-B8-O9 1°; N7-B8-O9-H29 7°; N7-B8-O10-H30 -178°; C12-C13-S14-O15 35°; hydrogen bond N2-H···O10 2.07 Å | 0.00 |
| 2 | C1-N2-C3-N4 17°; C6-N7-B8-O9 -177°; N7-B8-O9-H29 179°; N7-B8-O10-H30 180°; C12-C13-S14-O15 -52°; hydrogen bond N2-H···O9 2.09 Å | 0.23 |
| 3 | C1-N2-C3-N4 -12°; C6-N7-B8-O9 -180°; N7-B8-O9-H29 -178°; N7-B8-O10-H30 7°; C12-C13-S14-O15 -174°; hydrogen bond N2-H···O9 2.07 Å | 0.35 |
| 4 | C1-N2-C3-N4 10°; C6-N7-B8-O9 -175°; N7-B8-O9-H29 -180°; N7-B8-O10-H30 -178°; C12-C13-S14-O15 51°; hydrogen bond N2-H···O9 2.08 Å | 1.00 |
| 5 | C1-N2-C3-N4 -15°; C6-N7-B8-O9 -4°; N7-B8-O9-H29 178°; N7-B8-O10-H30 178°; C12-C13-S14-O15 -67°; hydrogen bond N2-H···O10 2.07 Å | 1.43 |